Computed bonds broken and formed (gas phase, 298.15 K, bond dissociation enthalpies in kJ/mol, from a machine-learned potential, ±3 kJ/mol)

Cc1nnccc1[Si](C)(C)CC=NO + CCl -> Cc1nnccc1[Si](C)(C)C + ON=CCCl
Broken: Si-C in Cc1nnccc1[Si](C)(C)CC=NO 324.5, C-Cl in CCl 349.7
Formed: Si-C in Cc1nnccc1[Si](C)(C)C 381.3, C-Cl in ON=CCCl 285.7
ΔH = 674.2 - 667.0 = 7.2 kJ/mol